Enthalpies of isomers, calculated (isolated molecules, 298.15 K)

C6H6F3NO3 (±1 kJ/mol)

isomer: relative enthalpy (kJ/mol)
O=C(O)C/C=C/C=N/OC(F)(F)F: 0.0
O=C(O)C/C=C\C=N\OC(F)(F)F: 7.5
O=C(O)C/C=C\C=N/OC(F)(F)F: 10.6
O=C(O)C/C=C/C=N\OC(F)(F)F: 2.3

C15H12F2O (±3 kJ/mol)

O=C(Cc1ccc(F)cc1)Cc1ccc(F)cc1: 0.0
Fc1ccc(/C=C\OCc2ccc(F)cc2)cc1: 91.4
FC(F)c1cccc(/C=C\Oc2ccccc2)c1: 61.3

C7H12N2O2S (±0.9 kJ/mol)

O=[N+]([O-])[C@@H]1C[C@@H]2CSCC[C@@H]2N1: 6.7
O=[N+]([O-])[C@@H]1C[C@@H]2CSCC[C@H]2N1: 0.4
O=[N+]([O-])[C@@H]1C[C@H]2CSCC[C@H]2N1: 0.0
O=[N+]([O-])[C@@H]1C[C@H]2CSCC[C@@H]2N1: 10.2

C4H3NO2 (±0.7 kJ/mol)

N#C/C=C\C(=O)O: 10.8
N#C/C=C/C(=O)O: 0.0

C8H11NOS (±0.9 kJ/mol)

NC/C=C(\O)Cc1cccs1: 0.0
NC/C=C(/O)Cc1cccs1: 25.9

C3H2F3NO4 (±0.9 kJ/mol)

O=[N+]([O-])[C@@H]1O[C@@H]1OC(F)(F)F: 9.1
O=[N+]([O-])[C@@H]1O[C@H]1OC(F)(F)F: 0.0